# Bond strengths of O=S(=O)(O)C[SiH3], calculated (isolated molecules, 298.15 K, ±0.4 kcal/mol)

| bond | radicals formed | bond dissociation enthalpy (kcal/mol) |
| --- | --- | --- |
| O-S | O=[S](=O)C[SiH3] + hydroxyl radical, [OH] | 89.4 |
| C-S | O=[S](=O)O + [CH2][SiH3] | 76.7 |
| C-Si | [CH2]S(=O)(=O)O + [SiH3] | 89.8 |
| O-H | [O]S(=O)(=O)C[SiH3] + hydrogen atom, [H] | 108.0 |
| C-H | O=S(=O)(O)[CH][SiH3] + hydrogen atom, [H] | 100.1 |
| Si-H | O=S(=O)(O)C[SiH2] + hydrogen atom, [H] | 92.6 |